A relaxed molecule, calculated positions (Å). Atoms in the order of the SMILES, hydrogens last

atom x y z
C1 -0.793 0.048 -2.357
C2 -1.892 0.001 -1.600
C3 -2.148 -1.018 -0.567
C4 -1.311 -1.381 0.415
C5 -0.009 -0.769 0.738
C6 1.079 -1.591 1.046
C7 2.317 -1.050 1.362
C8 2.444 0.330 1.388
N9 3.747 0.913 1.726
O10 4.674 0.144 1.936
O11 3.827 2.132 1.777
C12 1.379 1.177 1.117
C13 0.153 0.619 0.791
C14 -2.970 1.013 -1.820
F15 -4.157 0.398 -2.070
F16 -3.150 1.753 -0.690
H17 -0.671 0.813 -3.112
H18 0.003 -0.671 -2.236
H19 -3.105 -1.522 -0.632
H20 -1.611 -2.206 1.049
H21 0.955 -2.665 1.028
H22 3.168 -1.670 1.589
H23 1.519 2.245 1.169
H24 -0.692 1.261 0.590
H25 -2.757 1.694 -2.642

SMILES: C=C(/C=C\c1ccc([N+](=O)[O-])cc1)C(F)F